Conformers, calculated (gas phase, atoms numbered as in the SMILES, hydrogens last, from a machine-learned potential, ±0.1 kcal/mol):

CC#CCC(=O)OC(=O)CSC

conformer: shape | ΔE (kcal/mol)
1: C3-C4-C5-O6 138°; C4-C5-O7-C8 -45°; C5-O7-C8-O9 -10°; O7-C8-C10-S11 -83°; C8-C10-S11-C12 74° | 0.00
2: C3-C4-C5-O6 141°; C4-C5-O7-C8 159°; C5-O7-C8-O9 150°; O7-C8-C10-S11 -41°; C8-C10-S11-C12 -56° | 0.32
3: C3-C4-C5-O6 127°; C4-C5-O7-C8 169°; C5-O7-C8-O9 -52°; O7-C8-C10-S11 -73°; C8-C10-S11-C12 -61° | 0.94
4: C3-C4-C5-O6 144°; C4-C5-O7-C8 -47°; C5-O7-C8-O9 -18°; O7-C8-C10-S11 85°; C8-C10-S11-C12 69° | 1.15
5: C3-C4-C5-O6 -16°; C4-C5-O7-C8 46°; C5-O7-C8-O9 17°; O7-C8-C10-S11 88°; C8-C10-S11-C12 73° | 1.62

CC#CCC(=O)OC(=O)Cc1ccc(C)cc1

1: C3-C4-C5-O6 -136°; C4-C5-O7-C8 44°; C5-O7-C8-O9 10°; O7-C8-C10-C11 76°; C8-C10-C11-C12 98° | 0.00
2: C3-C4-C5-O6 -135°; C4-C5-O7-C8 46°; C5-O7-C8-O9 9°; O7-C8-C10-C11 91°; C8-C10-C11-C12 -104° | 0.05
3: C3-C4-C5-O6 5°; C4-C5-O7-C8 -154°; C5-O7-C8-O9 -143°; O7-C8-C10-C11 38°; C8-C10-C11-C12 63° | 0.98
4: C3-C4-C5-O6 3°; C4-C5-O7-C8 -155°; C5-O7-C8-O9 -143°; O7-C8-C10-C11 40°; C8-C10-C11-C12 64° | 1.04
5: C3-C4-C5-O6 140°; C4-C5-O7-C8 -41°; C5-O7-C8-O9 -23°; O7-C8-C10-C11 -176°; C8-C10-C11-C12 88° | 1.52

CC#CCC(=O)OC(=O)Cc1ccc(N)cc1

1: C3-C4-C5-O6 -134°; C4-C5-O7-C8 43°; C5-O7-C8-O9 12°; O7-C8-C10-C11 73°; C8-C10-C11-C12 99° | 0.00
2: C3-C4-C5-O6 122°; C4-C5-O7-C8 166°; C5-O7-C8-O9 143°; O7-C8-C10-C11 -45°; C8-C10-C11-C12 117° | 1.02
3: C3-C4-C5-O6 5°; C4-C5-O7-C8 -155°; C5-O7-C8-O9 -144°; O7-C8-C10-C11 41°; C8-C10-C11-C12 65° | 1.34
4: C3-C4-C5-O6 -6°; C4-C5-O7-C8 152°; C5-O7-C8-O9 145°; O7-C8-C10-C11 -39°; C8-C10-C11-C12 -63° | 1.37
5: C3-C4-C5-O6 138°; C4-C5-O7-C8 -155°; C5-O7-C8-O9 -141°; O7-C8-C10-C11 33°; C8-C10-C11-C12 -119° | 2.17